**Conformers of CN(C)c1cccnc1P(=O)(O)O, calculated (gas phase, atoms numbered as in the SMILES, hydrogens last, ±0.1 kcal/mol)**

conformer	shape	ΔE (kcal/mol)
1	C1-N2-C4-C5 98°; N8-C9-P10-O11 -118°; C9-P10-O12-H23 82°; C9-P10-O13-H24 -9°; hydrogen bond O13-H···N8 2.00 Å	0.00
2	C1-N2-C4-C5 27°; N8-C9-P10-O11 89°; C9-P10-O12-H23 -37°; C9-P10-O13-H24 84°	0.35
3	C1-N2-C4-C5 92°; N8-C9-P10-O11 31°; C9-P10-O12-H23 108°; C9-P10-O13-H24 19°	3.07